## Bonds broken and formed, computed (gas phase, 298.15 K, bond dissociation enthalpies in kJ/mol, ±2 kJ/mol)

CC(C)COC(=O)NCC=O + CCl → CCNC(=O)OCC(C)C + O=CCl
Broken: C-C in CC(C)COC(=O)NCC=O 324.8, C-Cl in CCl 349.7
Formed: C-C in CCNC(=O)OCC(C)C 351.5, C-Cl in O=CCl 347.1
ΔH = 674.5 - 698.6 = -24.1 kJ/mol